Calculated positions (Å) and forces (kcal/mol/Å, ±0.2), a distorted molecule. Atoms in the order of the SMILES, hydrogens last

**OB(O)NC(=S)NC1CC1**

Energy above the relaxed shape: 8.3 kcal/mol

Positions:
O1 0.259 -0.260 -3.602
B2 0.053 -0.931 -2.457
O3 -0.308 -2.248 -2.444
N4 0.185 -0.355 -1.125
C5 0.524 0.910 -0.773
S6 0.883 2.142 -1.852
N7 0.522 1.069 0.531
C8 0.409 0.183 1.585
C9 -0.325 0.605 2.819
C10 -0.969 -0.361 1.869
H11 0.506 0.666 -3.409
H12 -0.388 -2.593 -3.334
H13 -0.022 -0.974 -0.356
H14 0.884 2.081 0.796
H15 1.245 -0.493 1.713
H16 0.038 0.232 3.763
H17 -0.709 1.613 2.834
H18 -1.771 0.014 1.252
H19 -1.050 -1.395 2.166

Forces:
O1 0.3 0.9 -0.6
B2 -0.2 -0.2 2.9
O3 -0.3 -0.8 -0.5
N4 -1.2 -8.7 -17.3
C5 -8.4 -29.5 -27.8
S6 0.5 1.8 5.0
N7 43.0 144.9 40.1
C8 -7.7 -37.8 13.5
C9 -0.9 3.4 -3.4
C10 -0.8 -6.8 5.8
H11 -0.1 -0.9 -0.5
H12 0.0 -0.2 -0.2
H13 -0.2 -0.2 -0.7
H14 -24.4 -65.0 -17.6
H15 0.1 -1.9 2.2
H16 1.0 0.0 -0.9
H17 -0.3 0.3 0.0
H18 0.8 0.3 -0.7
H19 -1.0 0.4 0.8